## Geometry (calculated, isolated molecules, Å, at the energy minimum)

34
C10H15N7O2
C -0.7467 -0.8408 -2.3152
H -0.2362 1.3301 -2.0774
H -2.6261 -3.2541 1.0001
H -3.3062 2.1039 -0.0516
N 0.0007 0.4434 0.5774
N 1.3069 0.2429 -2.8836
O 1.9754 1.4824 -2.8447
H 2.8227 1.2749 -3.2450
H 0.2261 -1.7417 -0.6264
C 2.0137 0.5741 1.4914
H -2.7692 -0.9289 1.5354
C 0.1253 0.3664 -2.4247
H -3.0679 1.1138 1.3998
H -0.8627 -3.2125 1.0371
H -0.3723 -1.6213 -2.9748
H -1.7607 2.1722 0.8224
H 2.0886 1.6295 -0.4091
N -1.6854 -2.5061 -0.7350
N 3.7037 0.9983 2.9522
C -1.1718 -0.3641 0.2089
N 3.6476 2.1412 0.8540
N 0.8390 -0.1924 1.2419
H -1.1657 -1.1894 2.2395
C 2.5435 1.4784 0.5612
H 5.0578 2.4016 2.3490
C -1.7518 -1.2530 1.3261
N 2.5999 0.3167 2.6475
H -2.5979 -2.2256 -1.0805
C -1.7532 -2.6709 0.7184
C 4.1625 1.8699 2.0617
O -2.1233 0.5018 -0.3548
H -1.7607 -0.5786 -2.6177
C -2.5820 1.5256 0.5133
C -0.7736 -1.3879 -0.8969

Structure: CO[C@@]1(/N=N/c2cncnn2)CCN[C@H]1C/C=N/O

34
C10H15N7O2
O 2.6340 -2.0535 -0.0896
C 2.3627 0.1317 0.1452
H 2.7747 -0.3465 -1.8819
N -1.1159 0.3552 3.5943
H -1.2459 -1.2233 -3.4555
H -0.8419 -2.0440 5.7517
C -0.1209 -1.5968 2.6482
C -0.7521 -1.5490 4.7957
N 0.3718 0.0451 -3.0949
H 2.1718 1.2973 -1.6062
N 2.6521 -0.9407 0.7741
H 0.5627 1.0274 -3.2626
H -1.8373 2.3073 0.3345
C -1.7037 0.1533 -1.8320
H -2.3840 0.9996 -1.8729
N -1.2038 -0.3025 4.7519
N -0.6711 -0.2381 0.3517
N -0.1923 -2.2449 3.7945
C -1.0725 -0.1761 -3.2107
C 2.0628 0.2535 -1.3167
H -0.7219 3.6073 -0.0932
H 2.3346 1.0097 0.7769
H -1.8275 2.9677 -1.3222
N -0.5348 0.4800 1.3584
H -2.2534 -0.6958 -1.4317
H -1.4820 0.4268 -4.0173
H 0.5791 -1.2930 -1.5185
H 0.3339 -2.0798 1.7951
H 2.9508 -2.7574 0.4808
C -1.2125 2.7103 -0.4586
O -0.1710 1.8137 -0.8253
C -0.6103 -0.2866 2.5570
C 0.6646 -0.2187 -1.6936
C -0.5007 0.4608 -0.9267

Structure: CO[C@@]1(/N=N/c2cncnn2)CCN[C@H]1C/C=N\O

42
C12H22N4O3S
H 5.1409 -1.6222 0.0056
N -1.4362 0.1949 -0.0543
H -5.2718 -0.3110 -0.6141
C 2.6530 1.0975 -1.7825
H -2.9563 2.9576 1.2050
C -0.5318 1.1773 0.1779
H 3.7142 -3.0603 1.3987
H 4.9306 -0.8828 1.6007
C 2.0424 -1.1852 -0.9657
O -0.7909 2.2956 0.5771
H 2.7493 1.0788 -2.8669
H 3.2496 1.9356 -1.4142
H 1.6127 -1.4171 -1.9481
C -4.2907 1.5205 2.0790
H 4.5530 0.7586 -0.0214
H 0.6423 0.9497 -2.1715
N 1.2465 1.3400 -1.4596
H 2.6192 -1.7124 1.7117
C 0.9035 0.7911 -0.1825
H -4.9565 -1.3210 0.8227
C -4.6962 -1.1484 -0.2231
H -4.6273 3.0400 0.5805
H -1.0600 -0.7212 -0.2439
H -4.2503 2.0600 3.0216
C 2.5227 -2.4616 -0.2996
H 3.1666 -2.9933 -1.0058
C -2.8373 0.2471 0.2863
H 3.8875 -0.6833 -1.8888
O 1.0213 -0.6357 -0.1307
S -3.0867 0.1739 2.1184
O -3.3070 -0.9088 -0.3591
H -2.9762 1.8736 -0.8893
C 3.2958 -2.1466 0.9757
N -3.5164 1.4341 -0.1574
H -5.2945 1.1287 1.9214
C -3.8310 2.3746 0.9144
N 3.8356 0.0559 0.1027
C 4.4092 -1.1542 0.6839
C 3.1933 -0.2056 -1.1781
H -4.8999 -2.0432 -0.8022
H 1.6643 -3.1003 -0.0909
H 1.5635 1.2288 0.5664

Structure: CO[C@@]1(NC(=O)[C@@H]2NC[C@H]3NCCC[C@H]3O2)NCCS1

42
C12H22N4O3S
H -0.6964 1.3633 -0.4529
O 1.4772 -0.0538 -0.7584
N -0.8398 0.0003 1.8963
H 1.6486 0.6749 -5.9181
H 3.7978 0.3515 -4.6448
C 2.8437 0.0203 -4.2318
H 2.7224 -1.0303 -4.5114
H 0.8660 2.1080 4.5629
N 0.3898 0.5362 -4.2660
C -0.9371 0.3480 -2.1966
C -2.5300 -2.0086 3.7067
C 0.2166 -0.4132 -0.2424
H -1.7021 1.0347 -2.5540
C 1.4857 -0.2072 -2.1701
H 0.6609 1.7101 -2.5879
C -1.0936 -0.1570 3.3110
H -1.6323 0.1566 1.2945
H 3.6054 -0.5040 -2.2599
H 0.1219 -0.4114 -4.5119
H -3.3230 -0.8896 5.3965
O 1.3387 -0.7018 1.8616
H 0.7809 1.7791 2.8211
N -0.8708 0.4031 -0.7339
C 0.3230 -0.3905 1.2888
H -0.7638 -1.5813 4.6537
C 2.8530 0.1436 -2.7092
H 1.2553 -1.2588 -2.4120
H -2.8327 -2.1907 2.6748
O -0.1293 0.4288 4.1042
H -1.2418 -0.6640 -2.4805
C 0.2287 1.7547 3.7593
C -3.4230 -0.9275 4.3126
S -2.8066 0.5991 3.5692
H 3.0858 1.1699 -2.4143
C 1.7024 0.8329 -4.8415
H -2.5891 -2.9492 4.2515
H -4.4712 -1.0506 4.0488
H -0.6577 2.3899 3.6935
H -0.0070 -1.4497 -0.5338
H 1.8899 1.8979 -4.6812
N -1.1591 -1.5304 3.7232
C 0.4126 0.6669 -2.8176

Structure: CO[C@@]1(NC(=O)[C@H]2NC[C@@H]3NCCC[C@H]3O2)NCCS1

36
C12H18N2O2S2
H 1.2507 2.1712 3.1564
C 2.3614 -2.7324 -3.8281
H -0.3785 2.4692 2.5350
C 3.3158 -1.7612 -3.9595
O 2.0877 1.2322 -1.1679
H -1.5779 -2.2045 1.2956
N 0.3204 -0.1159 -0.7054
N -1.5860 -1.4622 0.6100
H -0.3385 -0.1266 3.2738
C -0.0489 -0.2937 2.2382
H -3.6034 -1.2363 2.5538
H -2.3379 1.0497 -1.1887
H 1.0273 2.9946 1.6069
S 1.1775 -2.3049 -2.6728
C 0.6399 2.2106 2.2538
H -0.1253 -1.0165 -0.8183
H 4.1497 -1.8386 -4.6393
O -0.7607 1.9142 -0.1367
C -1.1909 -0.2004 1.2014
H -2.5242 -0.5104 3.7718
C -0.2399 0.7103 0.3272
S -2.5936 0.8198 1.7557
C 3.0805 -0.6544 -3.1060
C 0.7013 0.8735 1.5441
H 2.2906 -3.6719 -4.3495
H 1.7305 0.6443 1.2814
C -1.5608 1.8099 -1.3020
H -0.9536 1.5795 -2.1773
H -2.5156 -1.4052 0.2146
H 0.4804 -1.2433 2.1546
H -2.0324 2.7793 -1.4311
C -3.2599 -0.3036 2.9962
H -4.1097 0.2024 3.4476
C 1.9532 -0.8039 -2.3430
C 1.4729 0.1976 -1.3574
H 3.6978 0.2273 -3.0353

Structure: CO[C@@]1(NC(=O)c2cccs2)[C@@H](C)C[C@@]1(N)SC

36
C12H18N2O2S2
C -0.4893 -0.0180 1.7770
H -0.6453 1.6298 -3.9390
C 1.3058 1.3607 -0.2914
H -0.9447 -0.0747 -4.3465
N 0.9423 -1.0281 -2.7405
C 1.4032 1.2790 -1.8318
H -2.3060 1.0113 -3.9708
H 2.3938 1.8220 1.5163
H -2.9636 -1.1431 0.6568
H 2.5497 -0.4635 1.7079
S -2.0746 -0.1568 4.0086
H 3.3313 -1.8934 0.9876
H 2.4202 1.0419 -2.1484
C -3.9794 -1.1538 2.6176
C -2.9055 -0.9440 1.7174
H 1.0290 2.1218 -2.4079
C 2.5492 1.8114 0.4403
H -0.8603 -1.2028 0.1627
H 0.4442 1.9585 0.0014
C 2.3963 -1.3527 1.1007
H 3.3915 1.1615 0.2025
O 1.9690 -1.0278 -0.2179
H 0.3656 -1.8510 -2.6126
H 2.8096 2.8208 0.1192
C -1.8000 -0.4137 2.3360
S -1.2284 0.3419 -1.9903
C 0.5454 0.0024 -1.8210
H -4.9395 -1.5556 2.3349
H 1.8975 -1.2975 -2.5365
N -0.2118 -0.5375 0.5498
C 0.8841 -0.1358 -0.2867
H -4.2845 -0.8241 4.7703
C -1.2724 0.7634 -3.7411
C -3.6604 -0.7743 3.8939
O 0.2720 0.7156 2.3867
H 1.6658 -1.9937 1.5947

Structure: CO[C@@]1(NC(=O)c2cccs2)[C@@H](C)C[C@]1(N)SC